# Electron affinities of radicals, calculated (gas phase, 298.15 K, machine-learned potential, ±0.02 eV)

radical	anion	electron affinity (eV)
O=C(OCF)[C](O)S	O=C(OCF)[C-](O)S	1.861
O=C(OCF)C(O)[S]	O=C(OCF)C(O)[S-]	2.971
[CH2]C(=O)C=CC(Br)C=O	[CH2-]C(=O)C=CC(Br)C=O	2.603
CC(=O)C=C[C](Br)C=O	CC(=O)C=C[C-](Br)C=O	2.903
N#Cc1ccc(C(=O)[CH]C(=O)CF)cc1	N#Cc1ccc(C(=O)[CH-]C(=O)CF)cc1	3.669
N#Cc1ccc(C(=O)CC(=O)[CH]F)cc1	N#Cc1ccc(C(=O)CC(=O)[CH-]F)cc1	2.536
[CH2]C(=O)C=[N+]=[N-]	[CH2-]C(=O)C=[N+]=[N-]	1.969
CC(C)[CH]C(=O)C=CCC1CC1	CC(C)[CH-]C(=O)C=CCC1CC1	1.960